Electron affinities of radicals, calculated (gas phase, 298.15 K, from a machine-learned potential, ±1.9 kJ/mol)

radical	anion	electron affinity (kJ/mol)
CC(C)C1=C[N]N=C1	CC(C)c1cn[n-]c1	273.2